Vibrations of C=CCc1cccc(CC(F)(F)F)c1, C11H11F3, computed (gas phase, harmonic):

Vibrational wavenumbers, cm⁻¹: 22, 25, 61, 81, 105, 126, 233, 244, 263, 311, 350, 407, 436, 457, 512, 540, 542, 561, 609, 638, 709, 715, 761, 822, 854, 902, 917, 928, 934, 939, 947, 983, 995, 1020, 1023, 1080, 1103, 1126, 1176, 1184, 1195, 1206, 1270, 1296, 1299, 1325, 1345, 1349, 1368, 1395, 1452, 1480, 1483, 1486, 1529, 1641, 1661, 1690, 3028, 3064, 3077, 3134, 3145, 3156, 3166, 3176, 3184, 3203, 3242
Zero-point energy: 512.5 kJ/mol
Entropy at 298.15 K (vibrations below 60 cm^-1 counted as 60): 475.7 J/(mol K)
Rotational constants (GHz): 1.148, 0.413, 0.351